Computed geometry and vibrations of C/C(=C\c1ccccc1)c1ccc(Cl)cc1, C15H13Cl (gas phase, Å, at the energy minimum):

Harmonic vibrations (cm^-1): 34, 40, 61, 88, 110, 168, 212, 238, 244, 308, 312, 360, 412, 415, 416, 462, 490, 522, 552, 596, 626, 642, 694, 711, 728, 760, 799, 835, 839, 846, 860, 895, 939, 965, 983, 989, 990, 1005, 1018, 1032, 1051, 1059, 1087, 1103, 1124, 1130, 1173, 1201, 1202, 1234, 1283, 1301, 1322, 1332, 1357, 1378, 1413, 1436, 1479, 1500, 1501, 1529, 1533, 1609, 1623, 1642, 1650, 1685, 3031, 3096, 3138, 3151, 3173, 3183, 3192, 3193, 3194, 3203, 3210, 3212, 3213
Zero-point energy: 6.343 eV
Entropy at 298.15 K (vibrations below 60 cm^-1 counted as 60): 493.6 J/(mol K)
Rotational constants (GHz): 1.844, 0.164, 0.153

29
C15H13Cl
H 1.995 0.711 -1.395
H 2.199 0.526 0.343
H 0.481 4.242 3.955
C 0.367 -0.313 -0.407
C -0.162 1.381 1.400
C -0.142 -1.395 -1.282
C 0.892 3.484 1.988
C 0.411 -1.594 -2.551
C -1.173 -2.251 -0.878
C -1.102 -3.400 -2.979
C -0.770 1.371 2.661
Cl -1.704 -4.636 -4.032
H -1.428 0.552 2.922
H 1.216 -0.959 -2.893
H 2.409 -0.862 -0.731
C 0.662 2.463 1.073
H 1.100 2.524 0.087
H -1.489 -0.064 0.505
H -1.007 2.351 4.551
C -0.465 0.289 0.464
H 0.359 -2.718 -4.387
C 0.302 3.446 3.246
C -0.534 2.385 3.579
C -0.066 -2.583 -3.404
H 1.525 4.316 1.712
C -1.658 -3.245 -1.716
C 1.823 0.038 -0.553
H -1.591 -2.155 0.114
H -2.450 -3.904 -1.391